Distorted molecules: calculated positions (bohr), displacements from the relaxed shape (bohr), forces (hartree/bohr, ±0.00018) and work on the way back, half of force times distance (hartree); atoms in the order of the SMILES, hydrogens last

## C[S@](=O)/C(=C\C(C)(C)C)C1CC1

30
positions, displacements, forces, work
C 3.529 4.058 -1.084 -0.064 0.112 -0.051 0.0240 -0.0050 0.0240 0.0017
S 0.514 3.838 0.568 -0.062 -0.032 0.028 0.0301 0.0266 0.0304 0.0009
O 1.105 5.426 2.946 0.201 0.090 0.037 -0.0163 -0.0276 -0.0307 0.0034
C 0.719 0.505 1.427 0.060 -0.077 -0.006 -0.0117 0.0241 0.0027 0.0013
C -0.899 -1.132 0.361 0.023 -0.014 -0.067 0.0146 -0.0063 0.0205 0.0005
C -2.904 -0.890 -1.658 -0.029 -0.041 0.001 0.0500 0.0055 -0.0243 0.0008
C -4.936 0.706 -0.767 0.134 -0.121 0.019 -0.0687 0.0356 -0.0196 0.0069
C -1.720 0.308 -4.135 0.007 0.094 -0.043 0.0035 -0.0585 0.0247 0.0033
C -3.906 -3.461 -2.268 -0.002 0.030 -0.043 0.0879 -0.0244 0.0678 0.0019
C 2.538 0.107 3.565 0.053 0.042 0.070 -0.0094 -0.0735 -0.0880 0.0049
C 3.259 -2.543 4.308 0.140 0.024 -0.021 -0.0249 -0.0422 0.0341 0.0026
C 5.056 -1.001 2.751 0.010 0.050 -0.148 -0.0317 -0.0192 -0.0024 0.0005
H 5.075 3.445 0.330 0.031 0.064 0.026 -0.0273 0.0111 -0.0207 0.0003
H 3.849 6.075 -1.559 -0.036 0.183 0.068 -0.0055 -0.0151 -0.0003 0.0013
H 3.588 2.766 -2.679 0.039 0.074 -0.015 -0.0014 0.0041 -0.0047 -0.0002
H -0.727 -2.947 1.300 0.085 0.051 0.058 -0.0050 -0.0071 -0.0057 0.0006
H -5.836 0.004 0.898 0.076 -0.078 -0.041 -0.0038 -0.0075 0.0147 0.0002
H -6.560 0.751 -2.256 -0.034 -0.133 -0.010 0.0272 0.0012 0.0218 0.0007
H -4.440 2.671 -0.393 0.005 -0.081 0.029 0.0032 -0.0021 -0.0021 -0.0001
H -3.087 0.143 -5.580 0.038 -0.011 0.027 -0.0168 0.0028 -0.0184 0.0006
H -0.111 -0.922 -4.691 -0.016 -0.023 -0.009 -0.0050 0.0143 0.0023 0.0001
H -1.232 2.191 -3.829 -0.093 0.018 0.033 0.0117 0.0297 0.0020 0.0002
H -2.378 -4.721 -2.932 0.023 0.026 -0.064 -0.0068 0.0046 0.0027 0.0001
H -4.756 -4.322 -0.635 0.006 0.000 -0.091 -0.0002 -0.0046 0.0122 0.0006
H -5.224 -3.404 -3.516 0.117 -0.004 0.183 -0.0840 0.0072 -0.0873 0.0129
H 2.484 1.406 4.913 0.004 -0.096 -0.036 0.0021 0.0560 0.0546 0.0037
H 3.401 -2.861 6.532 -0.008 -0.002 0.207 0.0067 0.0077 -0.0552 0.0057
H 2.329 -4.290 3.331 0.071 -0.154 -0.023 0.0171 0.0389 0.0191 0.0026
H 6.598 -0.271 3.616 -0.067 0.053 -0.290 0.0473 0.0197 0.0254 0.0047
H 5.384 -1.630 0.832 -0.004 -0.039 -0.128 -0.0072 0.0039 0.0004 0.0001

Sum of the work: 0.0629 hartree. Energy above the relaxed shape: 0.0613 hartree

## C#C/C(C)=C/SC

15
positions, displacements, forces, work
C -1.926 -4.382 -4.213 -0.018 -0.057 -0.045 0.0198 0.0254 0.0329 0.0016
C -0.918 -3.115 -2.571 -0.049 -0.050 -0.001 0.0032 0.0005 0.0018 0.0001
C 0.413 -1.667 -0.618 -0.026 -0.020 0.064 0.0013 -0.0066 -0.0120 0.0003
C 3.007 -2.590 0.210 0.036 0.031 0.060 -0.0291 -0.0395 -0.0517 0.0027
C -0.657 0.445 0.326 0.005 0.012 0.045 -0.0029 -0.0147 -0.0106 0.0003
S 0.584 2.217 2.753 -0.046 -0.040 0.053 0.0038 0.0070 0.0032 0.0001
C -1.256 5.047 2.312 -0.002 -0.022 -0.013 -0.0024 0.0079 0.0106 0.0002
H -2.857 -5.391 -5.606 -0.014 0.021 -0.036 -0.0101 -0.0122 -0.0159 -0.0002
H 2.737 -4.344 1.241 -0.015 -0.018 -0.044 0.0043 0.0003 0.0073 0.0002
H 3.955 -1.224 1.223 -0.011 -0.010 -0.050 0.0217 0.0269 0.0238 0.0008
H 4.082 -3.149 -1.534 -0.039 -0.043 -0.047 -0.0066 0.0085 0.0168 0.0004
H -2.468 0.997 -0.420 0.033 -0.024 -0.025 -0.0046 0.0038 0.0012 0.0001
H -3.267 4.572 2.462 -0.016 -0.062 -0.071 0.0051 0.0036 0.0037 0.0003
H -0.667 6.354 3.862 0.023 -0.006 0.043 -0.0080 -0.0096 -0.0143 0.0004
H -0.947 5.925 0.472 -0.047 -0.019 -0.031 0.0045 -0.0013 0.0032 0.0001

Sum of the work: 0.0076 hartree. Energy above the relaxed shape: 0.0075 hartree

## C=C(C)/C=C/[C@H]1C[C@@H]1B(O)O

24
positions, displacements, forces, work
C 1.712 -6.323 2.271 0.025 -0.040 -0.044 -0.0164 0.0383 -0.0032 0.0009
C -0.223 -4.543 1.717 0.004 0.180 -0.016 -0.0250 -0.1675 0.0375 0.0154
C -3.004 -5.630 1.704 -0.109 0.037 0.149 0.0697 0.0123 -0.1077 0.0116
C 0.234 -2.150 1.297 -0.037 -0.097 0.039 -0.0024 0.1666 -0.0324 0.0087
C -1.626 -0.223 0.662 -0.134 0.110 0.007 0.1154 -0.0567 0.0228 0.0108
C -1.095 2.385 0.094 -0.083 0.009 -0.054 0.0717 -0.0555 0.0288 0.0040
C 1.049 3.607 1.444 -0.066 -0.134 0.042 -0.0418 0.0987 -0.0507 0.0063
C 1.225 3.080 -1.365 -0.100 -0.074 0.019 -0.0076 0.0294 -0.0088 0.0008
B 0.966 5.241 -3.358 -0.053 -0.073 -0.020 0.0082 -0.0171 0.0348 -0.0001
O -0.475 7.202 -2.494 0.003 -0.120 0.229 -0.0002 0.0647 -0.0909 0.0143
O 2.210 5.201 -5.590 0.068 -0.124 0.078 -0.0324 0.0526 -0.0034 0.0045
H 1.320 -8.360 2.626 -0.047 -0.091 -0.048 0.0057 0.0226 -0.0034 0.0011
H 3.647 -5.473 2.491 0.042 0.120 0.048 -0.0186 -0.0189 -0.0039 0.0016
H -2.920 -7.586 1.830 0.054 0.101 -0.097 0.0001 -0.0349 0.0124 0.0024
H -3.762 -5.314 -0.318 -0.083 0.004 0.000 0.0059 0.0007 0.0315 0.0002
H -4.116 -4.789 2.952 -0.009 -0.084 0.035 -0.0493 0.0350 0.0562 0.0003
H 2.254 -1.580 1.461 0.020 -0.101 0.045 -0.0156 -0.0001 -0.0039 0.0002
H -3.390 -0.864 0.575 0.054 0.064 0.077 -0.0745 -0.0219 -0.0050 0.0029
H -2.620 3.380 -0.189 0.057 -0.116 0.034 -0.0762 0.0587 -0.0170 0.0059
H 2.247 2.608 2.498 -0.031 -0.046 -0.182 0.0387 -0.0381 0.0455 0.0039
H 0.861 5.750 1.761 0.049 0.058 -0.155 0.0022 -0.0400 0.0055 0.0015
H 2.513 1.671 -1.765 -0.024 0.102 0.076 0.0183 -0.0359 -0.0097 0.0024
H -0.530 8.580 -4.079 0.032 0.046 -0.010 -0.0004 -0.0542 0.0695 0.0016
H 3.234 3.867 -5.997 0.080 0.010 -0.027 0.0243 -0.0385 -0.0046 -0.0008

Sum of the work: 0.1003 hartree. Energy above the relaxed shape: 0.1008 hartree

## C=C/C=N\OC(=O)CS

16
positions, displacements, forces, work
C 3.265 -4.288 3.501 -0.031 0.092 -0.090 0.0026 -0.0380 0.0539 0.0042
C 1.637 -2.650 2.708 0.000 0.027 -0.029 -0.0669 0.0215 0.0190 0.0000
C 2.114 -1.271 0.472 -0.024 0.015 0.048 0.0660 -0.0106 -0.0423 0.0019
N 0.907 0.442 -0.648 0.142 0.038 -0.009 -0.0350 0.0135 0.0074 0.0023
O -1.389 0.806 0.846 0.068 -0.006 0.068 -0.0052 0.0154 -0.0195 0.0009
C -2.987 2.540 -0.216 0.042 -0.075 0.004 -0.0436 0.0308 0.0188 0.0020
O -4.902 3.173 0.938 0.003 0.071 -0.003 0.0356 -0.0226 -0.0131 0.0007
C -2.353 3.842 -2.681 -0.046 0.030 0.015 -0.0029 -0.0582 -0.0022 0.0008
S -2.939 1.641 -5.401 0.055 -0.101 -0.060 -0.0101 0.0242 0.0091 0.0018
H 3.019 -5.370 5.249 0.069 0.060 -0.059 -0.0044 0.0059 -0.0079 -0.0003
H 4.941 -4.661 2.610 -0.095 0.098 0.022 0.0398 -0.0053 -0.0261 0.0024
H -0.194 -2.357 3.753 -0.091 -0.066 0.023 0.0246 -0.0007 -0.0148 0.0013
H 3.960 -1.682 -0.625 0.084 -0.014 -0.032 -0.0293 0.0040 0.0221 0.0016
H -3.450 5.459 -2.950 0.070 0.009 -0.023 -0.0229 0.0192 -0.0010 0.0007
H -0.462 4.334 -2.593 -0.126 -0.037 0.147 0.0388 0.0095 -0.0077 0.0032
H -1.070 0.107 -4.890 -0.023 -0.074 0.051 0.0129 -0.0088 0.0042 -0.0003

Sum of the work: 0.0233 hartree. Energy above the relaxed shape: 0.0235 hartree

## C/N=C(/CS)OC

16
positions, displacements, forces, work
C -0.175 -2.312 4.013 0.000 0.000 0.000 -0.0007 0.0003 -0.0009 0.0000
N -0.714 0.139 2.888 0.000 0.000 0.000 -0.0009 0.0043 -0.0017 0.0000
C -0.466 0.326 0.515 0.000 0.000 0.000 0.0084 -0.0184 -0.0053 0.0000
C -0.794 2.726 -0.837 0.114 -0.114 -0.128 -0.0401 0.0548 0.0643 0.0095
S 2.047 4.453 -1.419 0.000 0.000 0.000 0.0121 0.0019 -0.0077 0.0000
O 0.298 -1.676 -0.894 0.000 0.000 0.000 0.0016 -0.0090 0.0007 0.0000
C 0.254 -1.492 -3.578 0.000 0.000 0.000 -0.0001 -0.0016 0.0005 0.0000
H -1.355 -3.792 3.195 0.000 0.000 0.000 0.0002 -0.0001 0.0000 0.0000
H -0.534 -2.205 6.029 0.000 0.000 0.000 -0.0001 0.0001 0.0000 0.0000
H 1.792 -2.852 3.710 0.000 0.000 0.000 0.0001 0.0000 -0.0002 0.0000
H -1.897 2.690 -2.505 0.000 0.000 0.000 -0.0051 -0.0061 -0.0197 0.0000
H -2.026 3.974 0.579 0.000 0.000 0.000 0.0257 -0.0262 -0.0305 0.0000
H 2.914 4.389 0.953 0.000 0.000 0.000 -0.0018 -0.0006 0.0006 0.0000
H -1.673 -1.267 -4.270 0.000 0.000 0.000 0.0003 0.0001 -0.0001 0.0000
H 1.006 -3.272 -4.265 0.000 0.000 0.000 0.0000 0.0003 0.0002 0.0000
H 1.436 0.052 -4.242 0.000 0.000 0.000 0.0004 0.0001 -0.0004 0.0000

Sum of the work: 0.0095 hartree. Energy above the relaxed shape: 0.0103 hartree

## ClC[SiH2]C1CC1

15
positions, displacements, forces, work
Cl -5.143 -2.868 0.021 0.270 -0.202 0.235 -0.0052 0.0272 -0.0209 0.0059
C -4.060 -0.004 -2.330 -0.206 0.324 -0.214 0.1861 -0.1722 0.1180 0.0597
Si -1.655 1.172 -0.092 -0.028 -0.352 -0.034 -0.1257 0.1453 -0.0518 0.0229
C 0.556 -0.431 1.271 -0.245 0.122 -0.040 0.1086 -0.1414 0.0835 0.0236
C 3.056 0.812 2.094 -0.300 0.273 0.094 0.0449 -0.0650 0.0063 0.0153
C 3.041 -0.911 -0.313 -0.091 0.253 -0.073 -0.0058 -0.1109 0.1477 0.0192
H -2.969 -1.399 -3.439 -0.100 -0.065 0.174 -0.0122 0.0139 -0.0127 0.0009
H -5.334 0.793 -3.128 -0.012 -0.045 -0.169 -0.1641 0.0976 -0.0911 -0.0065
H -3.430 2.512 1.844 -0.289 -0.318 -0.043 0.0175 -0.0074 -0.0113 0.0011
H -0.513 3.312 -1.866 -0.179 -0.108 -0.203 -0.0022 -0.0175 0.0191 0.0008
H -0.122 -2.438 2.497 -0.273 -0.369 -0.025 0.0222 0.0674 -0.0358 0.0150
H 4.412 -0.009 3.887 0.148 0.185 0.215 -0.0506 0.0244 -0.0540 0.0073
H 3.448 2.721 1.618 -0.226 0.196 -0.040 -0.0055 0.0164 0.0027 -0.0022
H 3.194 -0.628 -2.117 -0.106 -0.308 -0.023 0.0074 0.0394 -0.0986 0.0053
H 3.699 -3.381 -0.062 -0.186 -0.329 0.028 -0.0155 0.0828 -0.0011 0.0122

Sum of the work: 0.1806 hartree. Energy above the relaxed shape: 0.1889 hartree